Enthalpies of isomers of C8H11F3N4O2, computed (gas phase, 298.15 K, ±3 kJ/mol)

isomer,relative enthalpy (kJ/mol)
C[C@@](COC(F)(F)F)(CC(N)=O)c1nnc[nH]1,0
CN(C)CC(=O)Nc1c[nH]nc1OC(F)(F)F,119
NN[C@@H](O)CCOc1ccc(C(F)(F)F)nn1,273